# Calculated bond dissociation enthalpies (gas phase, 298.15 K, ±0.5 kcal/mol)

## O=C1CC(Cl)CCN1[N+](=O)[O-]

bond	radicals formed	bond dissociation enthalpy (kcal/mol)
C-H	O=C1CC(Cl)[CH]CN1[N+](=O)[O-] + [H]	100.3
C-H	O=C1C[C](Cl)CCN1[N+](=O)[O-] + [H]	97.0
C-H	O=C1CC(Cl)C[CH]N1[N+](=O)[O-] + [H]	96.0
C-H	O=C1[CH]C(Cl)CCN1[N+](=O)[O-] + [H]	94.6
C-Cl	O=C1C[CH]CCN1[N+](=O)[O-] + [Cl]	84.1
N-N	O=C1CC(Cl)CC[N]1 + O=[N+][O-]	44.6

## C[Si](C)(C)C(N)(C#N)CC(N)=O

bond	radicals formed	bond dissociation enthalpy (kcal/mol)
N-H	C[Si](C)(C)C(N)(C#N)CC([NH])=O + [H]	112.6
C-C	C[Si](C)(C)[C](N)CC(N)=O + [C]#N	106.9
C-H	[CH2][Si](C)(C)C(N)(C#N)CC(N)=O + [H]	100.9
C-N	C[Si](C)(C)C(N)(C#N)C[C]=O + [NH2]	99.6
N-H	C[Si](C)(C)C([NH])(C#N)CC(N)=O + [H]	96.6
C-H	C[Si](C)(C)C(N)(C#N)[CH]C(N)=O + [H]	94.2
C-Si	[CH3] + C[Si](C)C(N)(C#N)CC(N)=O	93.0
C-C	[CH2]C(N)(C#N)[Si](C)(C)C + N[C]=O	86.2
C-N	C[Si](C)(C)[C](C#N)CC(N)=O + [NH2]	73.5
C-Si	C[Si](C)C + N#C[C](N)CC(N)=O	71.7
C-C	C[Si](C)(C)[C](N)C#N + [CH2]C(N)=O	66.9

## C1=C(c2ccccc2)CCC1

bond	radicals formed	bond dissociation enthalpy (kcal/mol)
C-C	[C]1=CCCC1 + [c]1ccccc1	120.6
C-H	[C]1=C(c2ccccc2)CCC1 + [H]	113.4
C-H	[c]1ccc(C2=CCCC2)cc1 + [H]	112.9
C-H	[c]1cccc(C2=CCCC2)c1 + [H]	112.5
C-H	[c]1ccccc1C1=CCCC1 + [H]	112.4
C-H	[CH]1CC=C(c2ccccc2)C1 + [H]	96.9
C-H	[CH]1CCC=C1c1ccccc1 + [H]	85.5
C-H	[CH]1C=C(c2ccccc2)CC1 + [H]	79.5

## NC(=O)C1CCCC(ON=O)C1

bond	radicals formed	bond dissociation enthalpy (kcal/mol)
N-H	[NH]C(=O)C1CCCC(ON=O)C1 + [H]	112.6
C-H	NC(=O)C1[CH]C(ON=O)CCC1 + [H]	101.2
C-H	NC(=O)C1CC[CH]C(ON=O)C1 + [H]	100.2
C-H	NC(=O)C1[CH]CCC(ON=O)C1 + [H]	100.0
C-H	NC(=O)C1C[CH]CC(ON=O)C1 + [H]	99.4
C-N	[NH2] + O=[C]C1CCCC(ON=O)C1	99.4
C-H	NC(=O)C1CCC[C](ON=O)C1 + [H]	98.0
C-H	NC(=O)[C]1CCCC(ON=O)C1 + [H]	93.2
C-C	N[C]=O + O=NOC1C[CH]CCC1	86.4
C-O	NC(=O)C1C[CH]CCC1 + [O]N=O	62.0
N-O	NC(=O)C1CCCC([O])C1 + [N]=O	42.6